**Isomers of C6H7NOS, calculated (isolated molecules, 298.15 K, from a machine-learned potential, ±0.008 eV)**

| isomer | enthalpy above the lowest of these (eV) |
| --- | --- |
| C=CO[C@@H](S)/C=C/C#N | 0.000 |
| C=CO[C@@H](S)/C=C\C#N | 0.063 |